Calculated conformers (gas phase, atoms numbered as in the SMILES, hydrogens last, ±0.004 eV):

**CC(=O)[C@@H](CN)C(C)(C)[C@H]1CC[C@@H](C(F)F)N1**

conformer  shape                                                                                                                                                        energy above the lowest (eV)
1          C1-C2-C4-C5 118°; C2-C4-C5-N6 -64°; C4-C5-N6-H24 -77°; C2-C4-C7-C8 69°; C4-C7-C10-C11 -174°; hydrogen bond N17-H···O3 2.28 Å                                 0.000
2          C1-C2-C4-C5 112°; C2-C4-C5-N6 58°; C4-C5-N6-H24 -166°; C2-C4-C7-C8 46°; C4-C7-C10-C11 164°; hydrogen bond N6-H···O3 2.13 Å; hydrogen bond N17-H···N6 2.04 Å  0.051
3          C1-C2-C4-C5 119°; C2-C4-C5-N6 -66°; C4-C5-N6-H24 166°; C2-C4-C7-C8 -82°; C4-C7-C10-C11 -62°                                                                  0.054
4          C1-C2-C4-C5 112°; C2-C4-C5-N6 60°; C4-C5-N6-H24 -171°; C2-C4-C7-C8 51°; C4-C7-C10-C11 165°; hydrogen bond N6-H···O3 2.16 Å; hydrogen bond N17-H···N6 1.98 Å  0.059
5          C1-C2-C4-C5 121°; C2-C4-C5-N6 -65°; C4-C5-N6-H24 -77°; C2-C4-C7-C8 -78°; C4-C7-C10-C11 70°                                                                   0.115

**CC(=O)[C@@H](CO)[C@](O)(CC(F)(F)c1ncno1)C(N)=O**

conformer  shape                                                                                                                                                                                         energy above the lowest (eV)
1          C1-C2-C4-C5 88°; C2-C4-C5-O6 -65°; C4-C5-O6-H27 -174°; C2-C4-C7-O8 162°; C4-C7-O8-H28 128°; hydrogen bond O8-H···O20 1.85 Å; hydrogen bond N19-H···O3 1.85 Å                                  0.000
2          C1-C2-C4-C5 80°; C2-C4-C5-O6 -148°; C4-C5-O6-H27 -46°; C2-C4-C7-O8 167°; C4-C7-O8-H28 135°; hydrogen bond O6-H···O8 2.07 Å; hydrogen bond O8-H···O20 1.83 Å; hydrogen bond N19-H···O3 1.83 Å  0.004
3          C1-C2-C4-C5 89°; C2-C4-C5-O6 -64°; C4-C5-O6-H27 -173°; C2-C4-C7-O8 161°; C4-C7-O8-H28 129°; hydrogen bond O8-H···O20 1.85 Å; hydrogen bond N19-H···O3 1.85 Å                                  0.019
4          C1-C2-C4-C5 71°; C2-C4-C5-O6 56°; C4-C5-O6-H27 51°; C2-C4-C7-O8 -60°; C4-C7-O8-H28 55°; hydrogen bond O6-H···O8 2.10 Å; hydrogen bond O8-H···O3 1.88 Å                                        0.096
5          C1-C2-C4-C5 107°; C2-C4-C5-O6 -57°; C4-C5-O6-H27 174°; C2-C4-C7-O8 -65°; C4-C7-O8-H28 42°; hydrogen bond O8-H···O3 1.88 Å                                                                     0.130

**CC(=O)[C@@H](CO)COc1cnnnc1**

conformer  shape                                                                                                                       energy above the lowest (eV)
1          C1-C2-C4-C5 131°; C2-C4-C5-O6 68°; C4-C5-O6-H21 -53°; C2-C4-C7-O8 63°; C4-C7-O8-C9 -179°; hydrogen bond O6-H···O3 2.04 Å    0.000
2          C1-C2-C4-C5 -173°; C2-C4-C5-O6 -65°; C4-C5-O6-H21 68°; C2-C4-C7-O8 -57°; C4-C7-O8-C9 -180°; hydrogen bond O6-H···O3 2.13 Å  0.030
3          C1-C2-C4-C5 154°; C2-C4-C5-O6 67°; C4-C5-O6-H21 -63°; C2-C4-C7-O8 168°; C4-C7-O8-C9 176°; hydrogen bond O6-H···O3 2.08 Å    0.031
4          C1-C2-C4-C5 139°; C2-C4-C5-O6 68°; C4-C5-O6-H21 -56°; C2-C4-C7-O8 60°; C4-C7-O8-C9 78°; hydrogen bond O6-H···O3 2.05 Å      0.045
5          C1-C2-C4-C5 156°; C2-C4-C5-O6 66°; C4-C5-O6-H21 -63°; C2-C4-C7-O8 162°; C4-C7-O8-C9 107°; hydrogen bond O6-H···O3 2.05 Å    0.049

**CC(=O)[C@@H](CO)c1cncn1C#N**

conformer  shape                                                                                                    energy above the lowest (eV)
1          C1-C2-C4-C5 180°; C2-C4-C5-O6 -62°; C4-C5-O6-H20 70°; C2-C4-C7-C8 -82°; hydrogen bond O6-H···O3 2.14 Å   0.000
2          C1-C2-C4-C5 -175°; C2-C4-C5-O6 66°; C4-C5-O6-H20 -73°; C2-C4-C7-C8 131°                                  0.016
3          C1-C2-C4-C5 163°; C2-C4-C5-O6 65°; C4-C5-O6-H20 -65°; C2-C4-C7-C8 -36°; hydrogen bond O6-H···O3 2.10 Å   0.030
4          C1-C2-C4-C5 116°; C2-C4-C5-O6 66°; C4-C5-O6-H20 -44°; C2-C4-C7-C8 -102°; hydrogen bond O6-H···O3 2.03 Å  0.060
5          C1-C2-C4-C5 163°; C2-C4-C5-O6 -179°; C4-C5-O6-H20 -176°; C2-C4-C7-C8 -40°                                0.091

**CC(=O)[C@@H](CO)c1nc2ccncc2[nH]1**

conformer  shape                                                                                                                                     energy above the lowest (eV)
1          C1-C2-C4-C5 167°; C2-C4-C5-O6 63°; C4-C5-O6-H22 -66°; C2-C4-C7-N8 88°; hydrogen bond O6-H···O3 2.05 Å; hydrogen bond N15-H···O6 2.05 Å    0.000
2          C1-C2-C4-C5 14°; C2-C4-C5-O6 65°; C4-C5-O6-H22 70°; C2-C4-C7-N8 -135°; hydrogen bond O6-H···N8 2.15 Å; hydrogen bond N15-H···O3 2.13 Å    0.043
3          C1-C2-C4-C5 80°; C2-C4-C5-O6 -165°; C4-C5-O6-H22 -47°; C2-C4-C7-N8 176°; hydrogen bond O6-H···N8 2.02 Å; hydrogen bond N15-H···O3 2.02 Å  0.081

**CC(=O)[C@@H](CO[C@@H]1SC[C@@H](C#N)[C@@H](C(C)C)S1)P(C)C**

conformer  shape                                                                                                                                                    energy above the lowest (eV)
1          C1-C2-C4-C5 137°; C2-C4-C5-O6 -61°; C4-C5-O6-C7 126°; C5-O6-C7-S8 -165°; C10-C13-C14-C15 -52°                                                            0.000
2          C1-C2-C4-C5 136°; C2-C4-C5-O6 -60°; C4-C5-O6-C7 123°; C5-O6-C7-S8 -164°; C10-C13-C14-C15 67°; O6 on C7 axial; C11 on C10 axial; C14 on C13 equatorial    0.006
3          C1-C2-C4-C5 -48°; C2-C4-C5-O6 -175°; C4-C5-O6-C7 -167°; C5-O6-C7-S8 -67°; C10-C13-C14-C15 -48°; O6 on C7 axial; C11 on C10 axial; C14 on C13 equatorial  0.016
4          C1-C2-C4-C5 144°; C2-C4-C5-O6 -72°; C4-C5-O6-C7 167°; C5-O6-C7-S8 -169°; C10-C13-C14-C15 68°; O6 on C7 axial; C11 on C10 axial; C14 on C13 equatorial    0.023
5          C1-C2-C4-C5 137°; C2-C4-C5-O6 -60°; C4-C5-O6-C7 123°; C5-O6-C7-S8 -162°; C10-C13-C14-C15 79°                                                             0.088